Bond lengths and angles (calculated, isolated molecules, atoms numbered as in the SMILES, hydrogens last):

**CC(C)CCO[C@@H]1[C@@H]2S[C@@H]2N[C@@H]1OC(=O)[C@]12CCN[C@H]1SNC2**

| bond | length (Å) |
| --- | --- |
| C1-C2 | 1.523 |
| C2-C3 | 1.524 |
| C2-C4 | 1.528 |
| C4-C5 | 1.517 |
| C5-O6 | 1.429 |
| O6-C7 | 1.397 |
| C7-C8 | 1.516 |
| C8-S9 | 1.814 |
| S9-C10 | 1.856 |
| C10-N11 | 1.421 |
| N11-C12 | 1.431 |
| C12-O13 | 1.439 |
| O13-C14 | 1.344 |
| C14=O15 | 1.208 |
| C14-C16 | 1.511 |
| C16-C17 | 1.546 |
| C17-C18 | 1.527 |
| C18-N19 | 1.463 |
| N19-C20 | 1.458 |
| C20-S21 | 1.830 |
| S21-N22 | 1.725 |
| N22-C23 | 1.456 |
| C12-C7 | 1.556 |
| C20-C16 | 1.554 |
| C10-C8 | 1.469 |
| C23-C16 | 1.537 |

| angle | value (degrees) |
| --- | --- |
| C1-C2-C3 | 110.6 |
| C1-C2-C4 | 109.9 |
| C3-C2-C4 | 111.9 |
| C2-C4-C5 | 114.4 |
| C4-C5-O6 | 112.0 |
| C5-O6-C7 | 114.9 |
| O6-C7-C8 | 112.6 |
| O6-C7-C12 | 112.9 |
| C8-C7-C12 | 104.0 |
| C7-C8-S9 | 116.8 |
| C7-C8-C10 | 106.7 |
| S9-C8-C10 | 67.9 |
| C8-S9-C10 | 47.2 |
| S9-C10-N11 | 120.3 |

**CC(C)CCO[C@@H]1[C@@H]2S[C@@H]2N[C@H]1OC(=O)[C@@]12CCN[C@H]1SNC2**

| bond | length (Å) |
| --- | --- |
| C1-C2 | 1.525 |
| C2-C3 | 1.524 |
| C2-C4 | 1.527 |
| C4-C5 | 1.512 |
| C5-O6 | 1.417 |
| O6-C7 | 1.399 |
| C7-C8 | 1.532 |
| C8-S9 | 1.813 |
| S9-C10 | 1.834 |
| C10-N11 | 1.425 |
| N11-C12 | 1.432 |
| C12-O13 | 1.454 |
| O13-C14 | 1.345 |
| C14=O15 | 1.204 |
| C14-C16 | 1.528 |
| C16-C17 | 1.535 |
| C17-C18 | 1.570 |
| C18-N19 | 1.487 |
| N19-C20 | 1.440 |
| C20-S21 | 1.800 |
| S21-N22 | 1.741 |
| N22-C23 | 1.507 |
| C12-C7 | 1.538 |
| C20-C16 | 1.542 |
| C10-C8 | 1.478 |
| C23-C16 | 1.518 |

| angle | value (degrees) |
| --- | --- |
| C1-C2-C3 | 110.2 |
| C1-C2-C4 | 112.1 |
| C3-C2-C4 | 109.9 |
| C2-C4-C5 | 113.7 |
| C4-C5-O6 | 108.0 |
| C5-O6-C7 | 112.3 |
| O6-C7-C8 | 114.9 |
| O6-C7-C12 | 107.8 |
| C8-C7-C12 | 103.8 |
| C7-C8-S9 | 115.9 |
| C7-C8-C10 | 107.5 |
| S9-C8-C10 | 66.8 |
| C8-S9-C10 | 47.8 |
| S9-C10-N11 | 118.9 |

**CC(C)CCOc1ccncn1**

| bond | length (Å) |
| --- | --- |
| C1-C2 | 1.524 |
| C2-C3 | 1.523 |
| C2-C4 | 1.528 |
| C4-C5 | 1.510 |
| C5-O6 | 1.438 |
| O6-C7 | 1.334 |
| C7:C8 | 1.401 |
| C8:C9 | 1.374 |
| C9:N10 | 1.347 |
| N10:C11 | 1.322 |
| C11:N12 | 1.341 |
| N12:C7 | 1.322 |

| angle | value (degrees) |
| --- | --- |
| C1-C2-C3 | 110.4 |
| C1-C2-C4 | 112.1 |
| C3-C2-C4 | 109.6 |
| C2-C4-C5 | 115.2 |
| C4-C5-O6 | 107.2 |
| C5-O6-C7 | 116.9 |
| O6-C7-C8 | 117.5 |
| O6-C7-N12 | 120.1 |
| C8-C7-N12 | 122.4 |
| C7-C8-C9 | 116.1 |
| C8-C9-N10 | 123.0 |
| C9-N10-C11 | 115.1 |
| N10-C11-N12 | 127.6 |
| C11-N12-C7 | 115.8 |

**CC(C)CCc1ccc(S)c(Cc2cncnc2S)c1N**

| bond | length (Å) |
| --- | --- |
| C1-C2 | 1.524 |
| C2-C3 | 1.524 |
| C2-C4 | 1.528 |
| C4-C5 | 1.535 |
| C5-C6 | 1.505 |
| C6:C7 | 1.390 |
| C7:C8 | 1.387 |
| C8:C9 | 1.392 |
| C9-S10 | 1.772 |
| C9:C11 | 1.398 |
| C11-C12 | 1.508 |
| C12-C13 | 1.510 |
| C13:C14 | 1.390 |
| C14:N15 | 1.334 |
| N15:C16 | 1.331 |
| C16:N17 | 1.331 |
| N17:C18 | 1.333 |
| C18-S19 | 1.764 |
| C11:C20 | 1.407 |
| C20-N21 | 1.391 |
| C20:C6 | 1.405 |
| C18:C13 | 1.396 |

| angle | value (degrees) |
| --- | --- |
| C1-C2-C3 | 110.1 |
| C1-C2-C4 | 112.0 |
| C3-C2-C4 | 109.9 |
| C2-C4-C5 | 114.8 |
| C4-C5-C6 | 113.4 |
| C5-C6-C7 | 120.8 |
| C5-C6-C20 | 120.9 |
| C7-C6-C20 | 118.3 |
| C6-C7-C8 | 122.1 |
| C7-C8-C9 | 119.2 |
| C8-C9-S10 | 120.9 |
| C8-C9-C11 | 120.6 |
| S10-C9-C11 | 118.5 |
| C9-C11-C12 | 121.6 |

**CC(C)CN(C)[C@@]1(F)CCNN1**

| bond | length (Å) |
| --- | --- |
| C1-C2 | 1.523 |
| C2-C3 | 1.522 |
| C2-C4 | 1.526 |
| C4-N5 | 1.468 |
| N5-C6 | 1.463 |
| N5-C7 | 1.411 |
| C7-F8 | 1.422 |
| C7-C9 | 1.530 |
| C9-C10 | 1.540 |
| C10-N11 | 1.477 |
| N11-N12 | 1.428 |
| N12-C7 | 1.448 |

| angle | value (degrees) |
| --- | --- |
| C1-C2-C3 | 111.1 |
| C1-C2-C4 | 109.4 |
| C3-C2-C4 | 111.7 |
| C2-C4-N5 | 113.4 |
| C4-N5-C6 | 112.2 |
| C4-N5-C7 | 114.5 |
| C6-N5-C7 | 113.3 |
| N5-C7-F8 | 111.3 |
| N5-C7-C9 | 116.5 |
| N5-C7-N12 | 111.6 |
| F8-C7-C9 | 105.5 |
| F8-C7-N12 | 104.6 |
| C9-C7-N12 | 106.4 |
| C7-C9-C10 | 102.8 |

**CC(C)CN(C)c1nc(C(C)(C)C)n[nH]1**

| bond | length (Å) |
| --- | --- |
| C1-C2 | 1.522 |
| C2-C3 | 1.523 |
| C2-C4 | 1.525 |
| C4-N5 | 1.457 |
| N5-C6 | 1.445 |
| N5-C7 | 1.364 |
| C7:N8 | 1.321 |
| N8:C9 | 1.371 |
| C9-C10 | 1.502 |
| C10-C11 | 1.531 |
| C10-C12 | 1.530 |
| C10-C13 | 1.524 |
| C9:N14 | 1.316 |
| N14:N15 | 1.371 |
| N15:C7 | 1.350 |

| angle | value (degrees) |
| --- | --- |
| C1-C2-C3 | 111.3 |
| C1-C2-C4 | 110.7 |
| C3-C2-C4 | 109.4 |
| C2-C4-N5 | 112.6 |
| C4-N5-C6 | 116.9 |
| C4-N5-C7 | 118.0 |
| C6-N5-C7 | 117.6 |
| N5-C7-N8 | 126.5 |
| N5-C7-N15 | 123.7 |
| N8-C7-N15 | 109.8 |
| C7-N8-C9 | 103.1 |
| N8-C9-C10 | 121.6 |
| N8-C9-N14 | 115.1 |
| C10-C9-N14 | 123.3 |